Electron affinities of radicals (computed, isolated molecules, 298.15 K, ±0.5 kcal/mol)

radical	anion	electron affinity (kcal/mol)
NC(=O)COC(=O)[C](O)C1CC1	NC(=O)COC(=O)[C-](O)C1CC1	38.7
NC(=O)[CH]OC(=O)C(O)C1CC1	NC(=O)[CH-]OC(=O)C(O)C1CC1	43.1
NC(=O)COC(=O)C([O])C1CC1	NC(=O)COC(=O)C([O-])C1CC1	64.6
[NH]C(=O)COC(=O)C(O)C1CC1	[NH-]C(=O)COC(=O)C(O)C1CC1	77.6